**Computed reaction thermochemistry (gas phase, 298.15 K, ±4 kJ/mol)**

| reaction | type | ΔH (kJ/mol) |
| --- | --- | --- |
| CC(=O)C=C=CCc1ccc(N)cc1 + Cl ⇌ CC(=O)C=C(Cl)CCc1ccc(N)cc1 | addition of hydrogen chloride to the C=C bond | -98 |
| CC(=O)C=C=CCc1ccc(N)cc1 + C=CC=C ⇌ CC(=O)C1CC=CCC1=CCc1ccc(N)cc1 | Diels-Alder reaction with 1,3-butadiene | -198 |